## Bond strengths (computed, isolated molecules, 298.15 K, some bonds left out, ±2 kJ/mol)

### COC(=O)c1cccc(C=CCS)c1

| bond | radicals formed | bond dissociation enthalpy (kJ/mol) |
| --- | --- | --- |
| C-S | [CH2]C=Cc1cccc(C(=O)OC)c1 + [SH] (sulfanyl radical) | 235.1 |
| C-H | COC(=O)c1cccc(C=C[CH]S)c1 + [H] (hydrogen atom) | 330.1 |
| C-O | [CH3] (methyl radical) + [O]C(=O)c1cccc(C=CCS)c1 | 366.8 |
| S-H | COC(=O)c1cccc(C=CC[S])c1 + [H] (hydrogen atom) | 367.0 |
| C-C | [CH]=Cc1cccc(C(=O)OC)c1 + [CH2]S | 398.8 |
| C-H | [CH2]OC(=O)c1cccc(C=CCS)c1 + [H] (hydrogen atom) | 415.0 |
| C-O | C[O] (methoxy radical) + O=[C]c1cccc(C=CCS)c1 | 421.1 |
| C-H | COC(=O)c1cccc([C]=CCS)c1 + [H] (hydrogen atom) | 438.5 |
| C-C | CO[C]=O + SCC=Cc1c[c]ccc1 | 450.8 |
| C-H | COC(=O)c1cccc(C=[C]CS)c1 + [H] (hydrogen atom) | 458.6 |
| C-H | COC(=O)c1cc[c]c(C=CCS)c1 + [H] (hydrogen atom) | 469.6 |
| C-H | COC(=O)c1c[c]cc(C=CCS)c1 + [H] (hydrogen atom) | 472.2 |
| C-H | COC(=O)c1[c]c(C=CCS)ccc1 + [H] (hydrogen atom) | 473.2 |
| C-H | COC(=O)c1[c]ccc(C=CCS)c1 + [H] (hydrogen atom) | 477.3 |
| C-C | COC(=O)c1c[c]ccc1 + [CH]=CCS | 491.0 |

### NCC1CCN1

| bond | radicals formed | bond dissociation enthalpy (kJ/mol) |
| --- | --- | --- |
| C-C | [CH2]N + [CH]1CCN1 | 339.3 |
| C-N | [NH2] (amino radical) + [CH2]C1CCN1 | 360.8 |
| C-H | N[CH]C1CCN1 + [H] (hydrogen atom) | 375.4 |
| C-H | NC[C]1CCN1 + [H] (hydrogen atom) | 393.4 |
| C-H | NCC1C[CH]N1 + [H] (hydrogen atom) | 395.0 |
| N-H | NCC1CC[N]1 + [H] (hydrogen atom) | 395.4 |
| N-H | [NH]CC1CCN1 + [H] (hydrogen atom) | 418.8 |
| C-H | NCC1[CH]CN1 + [H] (hydrogen atom) | 425.6 |

### COC(=O)CNCC(=O)O

| bond | radicals formed | bond dissociation enthalpy (kJ/mol) |
| --- | --- | --- |
| C-N | COC(=O)C[NH] + [CH2]C(=O)O | 328.3 |
| C-N | [CH2]C(=O)OC + [NH]CC(=O)O | 329.4 |
| C-H | COC(=O)CN[CH]C(=O)O + [H] (hydrogen atom) | 335.6 |
| C-H | COC(=O)[CH]NCC(=O)O + [H] (hydrogen atom) | 341.2 |
| C-C | [CH2]NCC(=O)OC + O=[C]O | 354.3 |
| C-C | CO[C]=O + [CH2]NCC(=O)O | 358.7 |
| N-H | COC(=O)C[N]CC(=O)O + [H] (hydrogen atom) | 408.3 |
| C-H | [CH2]OC(=O)CNCC(=O)O + [H] (hydrogen atom) | 416.8 |
| C-O | C[O] (methoxy radical) + O=[C]CNCC(=O)O | 417.6 |
| C-O | COC(=O)CNC[C]=O + [OH] (hydroxyl radical) | 454.5 |